# Bond dissociation enthalpies (computed, gas phase, 298.15 K, some bonds left out, from a machine-learned potential, ±2 kJ/mol)

## CC(C)(C)CC#CCF

bond: radicals formed; bond dissociation enthalpy (kJ/mol)
- C-C: [CH3] + C[C](C)CC#CCF; 371.5
- C-C: C[C](C)C + [CH2]C#CCF; 322.7
- C-C: [CH2]C(C)(C)C + [C]#CCF; 533.0
- C-C: [C]#CCC(C)(C)C + [CH2]F; 515.0
- C-F: [CH2]C#CCC(C)(C)C + [F]; 409.7
- C-H: [CH2]C(C)(C)CC#CCF + [H]; 429.4
- C-H: CC(C)(C)[CH]C#CCF + [H]; 376.8
- C-H: CC(C)(C)CC#C[CH]F + [H]; 370.7

## N#CC1=CCCC1c1ccc(F)cc1

- C-C: [C]#N + Fc1ccc(C2[C]=CCC2)cc1; 572.9
- C-C: N#CC1=CCC[CH]1 + Fc1cc[c]cc1; 374.2
- C-F: N#CC1=CCCC1c1cc[c]cc1 + [F]; 529.8
- C-H: N#CC1=[C]CCC1c1ccc(F)cc1 + [H]; 481.5
- C-H: N#CC1=C[CH]CC1c1ccc(F)cc1 + [H]; 341.4
- C-H: N#CC1=CC[CH]C1c1ccc(F)cc1 + [H]; 407.7
- C-H: N#CC1=CCC[C]1c1ccc(F)cc1 + [H]; 326.9
- C-H: N#CC1=CCCC1c1[c]cc(F)cc1 + [H]; 472.6
- C-H: N#CC1=CCCC1c1c[c]c(F)cc1 + [H]; 482.0

## CSc1cccc2ccc(CN)cc12

- C-S: [CH3] + NCc1ccc2cccc([S])c2c1; 271.3
- C-S: C[S] + NCc1ccc2ccc[c]c2c1; 360.6
- C-C: CSc1cccc2cc[c]cc12 + [CH2]N; 400.7
- C-N: [CH2]c1ccc2cccc(SC)c2c1 + [NH2]; 303.1
- C-H: [CH2]Sc1cccc2ccc(CN)cc12 + [H]; 394.4
- C-H: CSc1[c]ccc2ccc(CN)cc12 + [H]; 473.4
- C-H: CSc1c[c]cc2ccc(CN)cc12 + [H]; 471.5
- C-H: CSc1cc[c]c2ccc(CN)cc12 + [H]; 473.2
- C-H: CSc1cccc2[c]cc(CN)cc12 + [H]; 471.8
- C-H: CSc1cccc2c[c]c(CN)cc12 + [H]; 471.5
- C-H: CSc1cccc2ccc([CH]N)cc12 + [H]; 327.3
- N-H: CSc1cccc2ccc(C[NH])cc12 + [H]; 420.0
- C-H: CSc1cccc2ccc(CN)[c]c12 + [H]; 472.2

## CCC(N)C(=O)OCO

- C-C: [CH3] + [CH2]C(N)C(=O)OCO; 378.5
- C-C: [CH2]C + N[CH]C(=O)OCO; 290.7
- C-N: CC[CH]C(=O)OCO + [NH2]; 335.7
- C-C: CC[CH]N + O=[C]OCO; 367.9
- C-O: CCC(N)[C]=O + [O]CO; 412.0
- C-O: [CH2]OC(=O)C(N)CC + [OH]; 421.3
- C-H: [CH2]CC(N)C(=O)OCO + [H]; 424.3
- C-H: C[CH]C(N)C(=O)OCO + [H]; 417.5
- C-H: CC[C](N)C(=O)OCO + [H]; 328.2
- N-H: CCC([NH])C(=O)OCO + [H]; 423.3
- C-H: CCC(N)C(=O)O[CH]O + [H]; 415.4
- O-H: CCC(N)C(=O)OC[O] + [H]; 449.4

## C=CC(=O)OCC=O

- C-C: [CH]=C + O=[C]OCC=O; 445.2
- C-O: C=C[C]=O + [O]CC=O; 416.1
- C-O: C=CC([O])=O + [CH2]C=O; 335.6
- C-C: [CH2]OC(=O)C=C + [CH]=O; 336.0
- C-H: [CH]=CC(=O)OCC=O + [H]; 470.6
- C-H: C=[C]C(=O)OCC=O + [H]; 471.2
- C-H: C=CC(=O)O[CH]C=O + [H]; 368.2
- C-H: C=CC(=O)OC[C]=O + [H]; 374.2

## Clc1cncc(Cl)c1

- C-Cl: [Cl] + Clc1c[c]cnc1; 400.9
- C-H: Clc1[c]ncc(Cl)c1 + [H]; 457.8
- C-H: Clc1[c]c(Cl)cnc1 + [H]; 484.7

## O=CC1C(=O)NC(=O)C1C1CC1

- C-C: [CH]=O + O=C1[CH]C(C2CC2)C(=O)N1; 324.6
- C-C: O=CC1[CH]C(=O)NC1=O + [CH]1CC1; 399.6
- C-H: O=[C]C1C(=O)NC(=O)C1C1CC1 + [H]; 385.6
- C-H: O=C[C]1C(=O)NC(=O)C1C1CC1 + [H]; 371.8
- N-H: O=CC1C(=O)[N]C(=O)C1C1CC1 + [H]; 511.1
- C-H: O=CC1[C](C2CC2)C(=O)NC1=O + [H]; 376.0
- C-H: O=CC1C(=O)NC(=O)C1[C]1CC1 + [H]; 446.1
- C-H: O=CC1C(=O)NC(=O)C1C1[CH]C1 + [H]; 455.1